**Calculated bonds broken and formed (gas phase, 298.15 K, bond dissociation enthalpies in kcal/mol, ±0.4 kcal/mol)**

CCOCF + Cl (hydrogen chloride) → CCOCCl + F (hydrogen fluoride); broken C-F in CCOCF 115.9, Cl-H in Cl (hydrogen chloride) 103.0; formed C-Cl in CCOCCl 83.5, F-H in F (hydrogen fluoride) 136.3; ΔH 218.9 - 219.8 = -0.9 kcal/mol